Relaxed molecules, calculated positions (bohr). Atoms in the order of the SMILES, hydrogens last

18
C5H11NS
C -3.445 2.299 -2.545
C -1.936 2.541 -0.543
C -1.411 0.487 1.325
C 1.399 -0.109 1.614
N 1.677 -2.037 3.557
C 2.657 -0.767 -0.910
S 1.437 -3.596 -2.417
H -3.777 3.851 -3.830
H -4.414 0.539 -2.930
H -1.012 4.342 -0.209
H -2.107 1.024 3.192
H -2.415 -1.231 0.778
H 2.346 1.595 2.306
H 3.525 -2.360 3.920
H 0.951 -3.690 2.909
H 2.520 0.796 -2.240
H 4.656 -1.154 -0.597
H -0.647 -2.535 -3.374

Bonds of each atom but hydrogen, with their lengths:
C1: C2 2.519, H8 2.042, H9 2.046
C2: C1 2.519, C3 2.826, H10 2.052
C3: C2 2.826, C4 2.887, H11 2.064, H12 2.064
C4: C3 2.887, N5 2.751, C6 2.896, H13 2.069
N5: C4 2.751, H14 1.911, H15 1.918
C6: C4 2.896, S7 3.430, H16 2.057, H17 2.060
S7: C6 3.430, H18 2.527

Double bond: C1=C2

SMILES: C=CC[C@@H](N)CS


16
C7H7NO
N 1.848 4.576 1.739
C -0.342 3.615 0.763
O -2.206 4.919 0.440
C -0.292 0.875 0.064
C -2.605 -0.356 -0.189
C -2.681 -2.899 -0.830
C -0.445 -4.221 -1.246
C 1.866 -2.989 -1.027
C 1.945 -0.448 -0.367
H 1.734 6.340 2.430
H 3.124 3.414 2.519
H -4.316 0.717 0.114
H -4.479 -3.848 -1.013
H -0.503 -6.197 -1.754
H 3.603 -4.003 -1.384
H 3.751 0.505 -0.260

Bonds of each atom but hydrogen, with their lengths:
N1: C2 2.583, H10 1.898, H11 1.894
C2: N1 2.583, O3 2.298, C4 2.828
O3: C2 2.298
C4: C2 2.828, C5 2.632, C9 2.634
C5: C4 2.632, C6 2.624, H12 2.042
C6: C5 2.624, C7 2.631, H13 2.041
C7: C6 2.631, C8 2.628, H14 2.041
C8: C7 2.628, C9 2.627, H15 2.043
C9: C4 2.634, C8 2.627, H16 2.045

Double bond: C2=O3
Aromatic bonds: C4:C5, C4:C9, C5:C6, C6:C7, C7:C8, C8:C9

SMILES: NC(=O)c1ccccc1


22
C5H12N2O2S
C 1.720 -3.134 2.583
N -0.234 -1.238 2.968
C -1.552 -1.673 5.337
C -1.967 -1.175 0.863
N -1.127 0.273 -1.329
C 0.794 1.658 -1.088
S 1.876 3.484 -3.683
C -0.278 2.807 -6.124
O 4.312 2.508 -4.358
O 1.617 6.085 -2.974
H 0.940 -5.059 2.577
H 2.673 -2.816 0.787
H 3.117 -2.997 4.086
H -0.194 -1.648 6.881
H -2.537 -3.504 5.376
H -2.926 -0.178 5.657
H -3.740 -0.314 1.467
H -2.418 -3.076 0.158
H 1.924 1.886 0.620
H 0.346 3.963 -7.705
H -2.165 3.339 -5.524
H -0.179 0.812 -6.582

Bonds of each atom but hydrogen, with their lengths:
C1: N2 2.750, H11 2.077, H12 2.058, H13 2.057
N2: C1 2.750, C3 2.746, C4 2.727
C3: N2 2.746, H14 2.056, H15 2.079, H16 2.056
C4: N2 2.727, N5 2.758, H17 2.061, H18 2.077
N5: C4 2.758, C6 2.380
C6: N5 2.380, S7 3.352, H19 2.061
S7: C6 3.352, C8 3.325, O9 2.710, O10 2.708
C8: S7 3.325, H20 2.056, H21 2.050, H22 2.049
O9: S7 2.710
O10: S7 2.708

Double bonds: N5=C6, S7=O9, S7=O10

SMILES: CN(C)C/N=C/S(C)(=O)=O